# Interaction energies (calculated, isolated molecules, molecules kept rigid in the shapes that they have in contact, zero with the same shapes far apart, from a machine-learned potential, ±0.4 kJ/mol)

## C#CC(N)=O and acetylene, C#C, O···C

distance (Å): interaction energy (kJ/mol)
- 2.77: -10
- 2.97: -19
- 3.17: -21
- 3.37: -19
- 3.57: -17
- 3.87: -13
- 4.17: -10
- 4.67: -6
- 5.17: -3
- 6.17: -1
- 7.17: -1
- 9.17: 0

## C[C@@](N)(O)S and water, O, O···H

- 1.56: -10
- 1.76: -27
- 1.96: -30
- 2.16: -28
- 2.36: -25
- 2.66: -18
- 2.96: -13
- 3.46: -7
- 3.96: -4
- 4.96: -1
- 5.96: -1
- 7.96: 0

## C#CC=C and hydrogen sulfide, S, C···S

- 3.55: -5
- 3.75: -9
- 3.95: -10
- 4.15: -10
- 4.35: -9
- 4.65: -7
- 4.95: -5
- 5.45: -3
- 5.95: -2
- 6.95: -1
- 7.95: 0
- 9.95: 0

## CN(C)/C=C/P and methylamine, CN, C···N

- 2.91: -11
- 3.11: -19
- 3.31: -20
- 3.51: -19
- 3.71: -17
- 4.01: -14
- 4.31: -11
- 4.81: -7
- 5.31: -4
- 6.31: -2
- 7.31: -1
- 9.31: 0

## dimethyl sulfide, CSC and dimethyl sulfide, CSC, S···S

- 3.43: -9
- 3.63: -14
- 3.83: -15
- 4.03: -15
- 4.23: -13
- 4.53: -10
- 4.83: -8
- 5.33: -5
- 5.83: -3
- 6.83: -1
- 7.83: -1
- 9.83: 0

## N[C@@](O)(Br)CBr and N-methylacetamide, CNC(C)=O, Br···C

- 3.06: -29
- 3.26: -41
- 3.46: -44
- 3.66: -42
- 3.86: -38
- 4.16: -31
- 4.46: -24
- 4.96: -15
- 5.46: -10
- 6.46: -4
- 7.46: -2
- 9.46: -1